Bond strengths, calculated (gas phase, 298.15 K, machine-learned potential, ±0.5 kcal/mol)

ClCc1ccncn1

bond: radicals formed; bond dissociation enthalpy (kcal/mol)
- C-Cl: chlorine atom ([Cl]) + [CH2]c1ccncn1; 72.1
- C-C: [CH2]Cl + [c]1ccncn1; 95.7
- C-H: Cl[CH]c1ccncn1 + hydrogen atom ([H]); 86.8
- C-H: ClCc1[c]cncn1 + hydrogen atom ([H]); 114.6
- C-H: ClCc1c[c]ncn1 + hydrogen atom ([H]); 107.3
- C-H: ClCc1ccn[c]n1 + hydrogen atom ([H]); 109.1

ClCc1ncccn1

- C-Cl: chlorine atom ([Cl]) + [CH2]c1ncccn1; 72.5
- C-C: [CH2]Cl + [c]1ncccn1; 98.2
- C-H: Cl[CH]c1ncccn1 + hydrogen atom ([H]); 88.2
- C-H: ClCc1n[c]ccn1 + hydrogen atom ([H]); 106.9
- C-H: ClCc1nc[c]cn1 + hydrogen atom ([H]); 114.8

Clc1ncccn1

- C-Cl: chlorine atom ([Cl]) + [c]1ncccn1; 93.4
- C-H: Clc1n[c]ccn1 + hydrogen atom ([H]); 107.5
- C-H: Clc1nc[c]cn1 + hydrogen atom ([H]); 115.5

FC(F)c1ccncn1

- C-F: fluorine atom ([F]) + F[CH]c1ccncn1; 107.0
- C-C: F[CH]F + [c]1ccncn1; 99.9
- C-H: F[C](F)c1ccncn1 + hydrogen atom ([H]); 94.6
- C-H: FC(F)c1[c]cncn1 + hydrogen atom ([H]); 115.5
- C-H: FC(F)c1c[c]ncn1 + hydrogen atom ([H]); 107.6
- C-H: FC(F)c1ccn[c]n1 + hydrogen atom ([H]); 109.5